# Tautomeric equilibria (calculated, gas phase, 298.15 K, machine-learned potential, ±0.5 kcal/mol)

{"tautomer_a": "C=CCC1CCC(S(C)(=O)=O)C1=O", "tautomer_b": "C=CCC1CCC(S(C)(=O)=O)=C1O", "delta_h_a_to_b_kcal_per_mol": 4.9, "delta_g_a_to_b_kcal_per_mol": 5.2, "b_at_equilibrium": "<1"}
{"tautomer_a": "C=CCC1CCC(S(C)(=O)=O)C1=O", "tautomer_b": "C=CCC1=C(O)C(S(C)(=O)=O)CC1", "delta_h_a_to_b_kcal_per_mol": 6.6, "delta_g_a_to_b_kcal_per_mol": 6.3, "b_at_equilibrium": "<1"}
{"tautomer_a": "C=CCC1CCC(S)C1=O", "tautomer_b": "C=CCC1CCC(=S)C1O", "delta_h_a_to_b_kcal_per_mol": 9.6, "delta_g_a_to_b_kcal_per_mol": 9.9, "b_at_equilibrium": "<1"}
{"tautomer_a": "C=CCC1CCC(S)C1=O", "tautomer_b": "C=CCC1CC=C(S)C1O", "delta_h_a_to_b_kcal_per_mol": 10.9, "delta_g_a_to_b_kcal_per_mol": 11.3, "b_at_equilibrium": "<1"}
{"tautomer_a": "C=CCC1CCC(S)C1=O", "tautomer_b": "C=CCC1=C(O)C(S)CC1", "delta_h_a_to_b_kcal_per_mol": 7.6, "delta_g_a_to_b_kcal_per_mol": 7.7, "b_at_equilibrium": "<1"}
{"tautomer_a": "C=CCC1CCC(S)C1=O", "tautomer_b": "C=CCC1CCC(S)=C1O", "delta_h_a_to_b_kcal_per_mol": 6.6, "delta_g_a_to_b_kcal_per_mol": 6.5, "b_at_equilibrium": "<1"}
{"tautomer_a": "C=CCC1CCC([SiH3])C1=O", "tautomer_b": "C=CCC1=C(O)C([SiH3])CC1", "delta_h_a_to_b_kcal_per_mol": 11.3, "delta_g_a_to_b_kcal_per_mol": 11.2, "b_at_equilibrium": "<1"}
{"tautomer_a": "C=CCC1CCC([SiH3])C1=O", "tautomer_b": "C=CCC1CCC([SiH3])=C1O", "delta_h_a_to_b_kcal_per_mol": 8.7, "delta_g_a_to_b_kcal_per_mol": 8.5, "b_at_equilibrium": "<1"}
{"tautomer_a": "C=CCC1CCC(c2ccncc2)C1=O", "tautomer_b": "C=CCC1=C(O)C(c2ccncc2)CC1", "delta_h_a_to_b_kcal_per_mol": 8.9, "delta_g_a_to_b_kcal_per_mol": 8.8, "b_at_equilibrium": "<1"}
{"tautomer_a": "C=CCC1CCC(c2ccncc2)C1=O", "tautomer_b": "C=CCC1=C(O)C(=C2C=CNC=C2)CC1", "delta_h_a_to_b_kcal_per_mol": 23.0, "delta_g_a_to_b_kcal_per_mol": 22.1, "b_at_equilibrium": "<1"}
{"tautomer_a": "C=CCC1CCC(c2ccncc2)C1=O", "tautomer_b": "C=CCC1CCC(c2ccncc2)=C1O", "delta_h_a_to_b_kcal_per_mol": 5.0, "delta_g_a_to_b_kcal_per_mol": 5.4, "b_at_equilibrium": "<1"}
{"tautomer_a": "C=CCC1CCC(c2ccncc2)C1=O", "tautomer_b": "C=CCC1CCC(=C2C=CNC=C2)C1=O", "delta_h_a_to_b_kcal_per_mol": 8.8, "delta_g_a_to_b_kcal_per_mol": 8.7, "b_at_equilibrium": "<1"}